**Conformers of CC(C)c1cccc(CS[C@@H]2CCCCC[C@H](C(C)C)S2)c1 (computed, isolated molecules, atoms numbered as in the SMILES, hydrogens last, ±0.004 eV)**

conformer	shape	relative energy (eV)
1	C1-C2-C4-C5 87°; C7-C8-C9-S10 27°; C8-C9-S10-C11 61°; C9-S10-C11-C12 -166°; C16-C17-C18-C19 -66°	0.000
2	C1-C2-C4-C5 -61°; C7-C8-C9-S10 -145°; C8-C9-S10-C11 48°; C9-S10-C11-C12 176°; C16-C17-C18-C19 52°	0.014
3	C1-C2-C4-C5 114°; C7-C8-C9-S10 69°; C8-C9-S10-C11 54°; C9-S10-C11-C12 -168°; C16-C17-C18-C19 -56°	0.015
4	C1-C2-C4-C5 -160°; C7-C8-C9-S10 54°; C8-C9-S10-C11 51°; C9-S10-C11-C12 -177°; C16-C17-C18-C19 168°	0.026
5	C1-C2-C4-C5 -64°; C7-C8-C9-S10 92°; C8-C9-S10-C11 176°; C9-S10-C11-C12 -166°; C16-C17-C18-C19 162°	0.043